Calculated geometry (gas phase, Å, at the energy minimum):

35
C9H20N3O2P
H 0.8064 -1.5906 1.9904
C -0.7607 -0.4581 -0.2674
C 0.7489 -0.5375 1.7055
N -0.5846 -0.1853 1.1534
P -2.5571 -0.1444 -0.7678
H 4.3610 -0.7942 0.1134
H 1.9280 -1.0642 -0.0031
H -1.3379 -0.3586 3.0402
H 2.8589 0.4386 -1.5779
H 5.0577 0.5610 0.6896
H -2.2695 -1.3587 -2.8644
N -0.3616 -1.8275 -0.5715
H 0.8119 1.7169 0.3004
H -3.2748 0.0698 -3.0480
H 2.9706 1.4722 1.3168
C -1.6714 -0.5401 2.0207
O -2.0824 -1.9043 1.9680
C 3.0235 0.6524 0.5994
C 1.1458 0.8636 -0.2976
C -2.3658 -0.3113 -2.5829
H -2.5329 0.0963 1.8178
H -1.7993 2.1323 -1.1969
C -2.6221 1.6833 -0.6426
H -2.7725 -1.9503 1.2979
H 0.8913 0.0740 2.5988
H 2.7978 2.1719 -1.1276
C 1.7335 -0.1855 0.6134
H -3.5721 2.0351 -1.0440
C 2.5542 1.1582 -0.8181
H -0.9221 -2.4784 -0.0350
N 4.2643 -0.0565 0.7992
H -1.5083 0.2529 -2.9463
H -2.5564 1.9882 0.4008
H -0.4670 -2.0177 -1.5594
O 0.0648 0.3966 -1.0751

Structure: CP(C)[C@@]1(N)O[C@@H]2C[C@H](N)[C@H]2CN1CO

42
C12H18N6O4SSi
C -2.0123 -1.4908 -2.9908
H -2.8272 -0.2326 4.4198
H 2.2819 -0.7486 -1.8207
H 0.0935 -3.4196 -1.4957
H 1.6468 -0.1033 -3.8276
C 0.9524 0.9463 0.9104
H -2.5402 -0.5543 -3.1737
H -2.7422 2.0466 2.0824
H -2.2993 -0.1624 -0.8574
C -1.3775 0.1475 -0.3862
C -2.7904 1.2087 1.3902
C 0.5795 -0.2767 -3.9618
N 1.3699 2.5019 3.5050
O -3.4818 -1.3002 1.4643
H -1.9251 -1.2577 3.4278
H 0.4504 -0.8335 -4.8918
S -3.4963 -0.1469 2.3071
N 3.4498 2.9260 4.2206
H 0.0994 0.6950 -4.0878
N -2.4090 -0.3766 3.5129
N 3.5625 2.2903 3.1464
Si -0.2201 -1.2132 -2.5533
O -4.7033 0.3334 2.8995
C -0.2946 1.2721 1.4449
C 2.2751 2.0224 2.6956
C 0.5791 -2.8872 -2.3150
H -0.3547 1.8280 2.3672
H 1.6455 -2.8425 -2.0962
H 5.2725 -0.1077 -0.7652
O 4.4746 -0.3864 -1.2214
N 3.4557 0.1215 -0.4159
H 2.9961 1.0544 1.0867
H -3.5351 1.4210 0.6231
H -2.0646 -2.0819 -3.9071
C 1.0344 0.2044 -0.2925
O 2.1171 3.0922 4.5015
C 2.3066 -0.1757 -0.9007
C -0.1505 -0.2024 -0.9496
H -2.5459 -2.0378 -2.2128
H 0.4524 -3.4846 -3.2199
N 2.1302 1.3346 1.5400
C -1.4554 0.8763 0.7975

Structure: C[Si](C)(C)c1cc(CS(N)(=O)=O)cc(Nc2nnon2)c1/C=N/O

24
C10H11NO2
H 2.9633 1.2171 0.4765
C -0.7339 0.8313 0.2797
H 0.0329 -2.1358 -0.9753
H 3.7777 -1.5775 -1.6174
C -3.3898 0.2813 0.5095
C -1.1924 -0.4200 -0.1406
O -3.6958 2.4908 1.4425
H 3.3297 -0.4002 1.1116
C -1.5324 1.8211 0.8148
N 2.3479 -0.3433 -0.7707
H 4.2622 0.2633 -0.2473
H -4.4501 0.0847 0.6091
C -0.0230 -1.1313 -0.5981
H -1.1477 2.7783 1.1312
H -4.5961 2.1619 1.4645
H 2.1181 -1.9118 -2.1215
C -2.5526 -0.6943 -0.0216
C 1.0157 -0.2681 -0.4419
H -2.9608 -1.6455 -0.3330
C -2.8858 1.5187 0.9206
C 3.2745 0.2143 0.2051
C 2.7472 -1.6402 -1.2766
H 2.6739 -2.4256 -0.5137
O 0.6173 0.9308 0.0927

Structure: CN(C)c1cc2ccc(O)cc2o1

9
C2H4ClFS
S -0.4689 -0.5572 -1.0183
C 1.1212 -0.7413 -0.2342
H 0.9917 -0.8993 0.8343
Cl -1.4576 0.1516 1.7236
H 1.6101 -1.5948 -0.6973
H -0.4708 1.5491 0.1177
C -1.1469 0.7037 0.0531
H -2.0951 1.0124 -0.3733
F 1.9162 0.3758 -0.4057

Structure: FCSCCl

20
C6H11O2P
C 0.9889 0.1173 0.5372
C -1.2719 -2.6618 -1.0231
C -2.7791 -0.5830 0.0520
H 1.1086 -0.2544 1.5482
O 1.6943 2.3518 2.1161
H -3.6368 -1.2411 0.1904
H -2.7908 -0.1987 -0.9692
C -0.0316 -0.3138 -0.2076
H -2.0972 -3.3631 -0.9016
H -0.3451 -3.2319 -1.0591
C 2.1589 2.2712 1.0112
P -1.2371 -1.5171 0.4165
H -1.3996 -2.1279 -1.9663
H -0.1565 0.0752 -1.2182
H 1.7588 1.4946 -0.9243
O 2.9236 3.2418 0.4678
H -2.8725 0.2494 0.7473
C 2.0028 1.1092 0.0649
H 2.9903 0.6461 -0.0170
H 2.9922 3.9363 1.1347

Structure: CP(C)/C=C/CC(=O)O

39
C14H18N4O3
H 0.2266 1.9964 3.7161
H -0.8767 -2.9178 3.7313
C 0.3360 -0.0630 4.2852
N 0.9062 -0.6387 -3.6331
H 1.1188 0.1612 5.0141
C 1.2736 -0.2524 -4.9313
H 0.4347 -2.6717 1.4612
H 0.1788 2.5134 -6.3159
H 1.3448 1.0587 2.7519
C -1.1849 -1.3841 0.8785
H 1.3645 -1.4797 3.0254
H -1.4736 2.8697 1.2709
H -1.1670 -3.3716 1.6423
H -2.2337 -1.2346 1.1485
N -0.6449 -2.0975 3.1960
O 0.6338 1.9549 -1.5342
C -1.0080 1.0703 0.0031
H -2.0668 0.9131 -0.1980
C -0.4698 -0.0543 0.9413
H -1.1591 -1.7461 -0.1537
C -0.2648 1.2152 -1.2738
H 0.9064 -2.0959 4.5985
H 1.1369 1.3890 -7.1135
H 0.6043 -0.1810 0.7671
C -0.0046 0.1988 -3.3276
C 2.2779 -0.8800 -5.7046
O -0.3181 1.1175 -4.2857
C 0.5568 -1.4810 3.7666
C -0.5934 -2.4547 1.7820
H -0.6146 -0.0443 4.8224
O -0.7181 0.2642 -2.1936
C 0.5195 0.8165 -5.3069
N 0.3867 1.5380 -6.4581
N 3.0894 -1.3426 -6.3916
H -1.6780 0.7437 2.5600
C -0.7356 2.0862 1.1180
H 0.2490 2.5351 0.9870
C 0.3558 1.0287 3.2227
C -0.6887 0.9206 2.1315

Structure: N#Cc1nc(OC(=O)[C@@H]2C[C@@H]3CCCNCC[C@H]32)oc1N